Tautomers, calculated (isolated molecules, 298.15 K, ±0.3 to 0.8 kcal/mol)

tautomer A                      tautomer B                      ΔH (A to B) (kcal/mol)  ΔG (A to B) (kcal/mol)
NC(O)=CNC[N+](=O)[O-]           NC(=O)CNC[N+](=O)[O-]           -23.1                   -23.1
NC(O)=CNC=[N+]([O-])O           NC(=O)CNC[N+](=O)[O-]           -35.0                   -34.1
N=C(O)CNC[N+](=O)[O-]           NC(=O)CNC[N+](=O)[O-]           -11.5                   -11.9
NC(=O)CNC=[N+]([O-])O           NC(=O)CNC[N+](=O)[O-]           -9.8                    -10.2
c1nc2c([nH]1)CSCS2              c1nc2c([nH]1)SCSC2              -1.1                    -1.1
CCOC(O)C=S                      CCOC(=O)CS                      -27.6                   -27.9
CCOC(O)=CS                      CCOC(=O)CS                      -21.0                   -21.2
O=CC(O)=CC(F)(F)F               O=C=C(O)CC(F)(F)F               15.1                    14.2
O=CC(=O)CC(F)(F)F               O=C=C(O)CC(F)(F)F               18.2                    17.9
O=Cc1cc(N=C(O)COc2conn2)ccc1Cl  O=Cc1cc(NC(=O)COc2conn2)ccc1Cl  -12.3                   -12.9
O=Cc1cc(NC(O)=COc2conn2)ccc1Cl  O=Cc1cc(NC(=O)COc2conn2)ccc1Cl  -24.9                   -25.0
O=[N+]([O-])N=C(O)O             O=C(O)N[N+](=O)[O-]             -7.0                    -7.7